Deprotonation enthalpies (calculated, isolated molecules, 298.15 K, from a machine-learned potential, ±1.9 kJ/mol)

COC(=O)C[N+](=O)[O-]:

ion formed: atom; deprotonation enthalpy (kJ/mol)
COC(=O)[CH-][N+](=O)[O-]: C; 1409

OC1CCC(O)CC1:

[O-]C1CCC(O)CC1: O; 1549

CC1CC(S)OC1=O:

CC1CC([S-])OC1=O: S; 1413
C[C-]1CC(S)OC1=O: C; 1514

CS(=O)(=O)CC=NCS:

CS(=O)(=O)CC=NC[S-]: S; 1414
CS(=O)(=O)[CH-]C=NCS: C; 1422
[CH2-]S(=O)(=O)CC=NCS: C; 1509

CCC#CCO:

CCC#CC[O-]: O; 1564

CC(=O)C(=O)CCC=O:

CC(=O)C(=O)[CH-]CC=O: C; 1443
CC(=O)C(=O)C[CH-]C=O: C; 1456
[CH2-]C(=O)C(=O)CCC=O: C; 1470

O=C(O)CC=NCO:

O=C([O-])CC=NCO: O; 1385
O=C(O)[CH-]C=NCO: C; 1399

NNc1ccccc1:

N[N-]c1ccccc1: N; 1519
[NH-]Nc1ccccc1: N; 1593

O=C(O)C1NC1NO:

O=C([O-])C1NC1NO: O; 1393
O=C(O)C1NC1N[O-]: O; 1479
O=C(O)[C-]1NC1NO: C; 1526